## Bond strengths of CN(C)c1cccc(C(=O)NCF)c1, computed (isolated molecules, 298.15 K, from a machine-learned potential, ±0.6 kcal/mol)

bond,radicals formed,bond dissociation enthalpy (kcal/mol)
C-N,methyl radical ([CH3]) + C[N]c1cccc(C(=O)NCF)c1,72.0
C-N,C[N]C + O=C(NCF)c1c[c]ccc1,95.8
C-C,CN(C)c1c[c]ccc1 + O=[C]NCF,102.2
C-N,CN(C)c1cccc([C]=O)c1 + [NH]CF,95.1
C-N,CN(C)c1cccc(C([NH])=O)c1 + [CH2]F,99.3
C-F,[CH2]NC(=O)c1cccc(N(C)C)c1 + fluorine atom ([F]),108.6
C-H,[CH2]N(C)c1cccc(C(=O)NCF)c1 + hydrogen atom ([H]),90.8
C-H,CN(C)c1[c]ccc(C(=O)NCF)c1 + hydrogen atom ([H]),111.5
C-H,CN(C)c1c[c]cc(C(=O)NCF)c1 + hydrogen atom ([H]),112.5
C-H,CN(C)c1cc[c]c(C(=O)NCF)c1 + hydrogen atom ([H]),111.8
N-H,CN(C)c1cccc(C(=O)[N]CF)c1 + hydrogen atom ([H]),107.9
C-H,CN(C)c1cccc(C(=O)N[CH]F)c1 + hydrogen atom ([H]),98.3
C-H,CN(C)c1[c]c(C(=O)NCF)ccc1 + hydrogen atom ([H]),113.3